Electron affinities of radicals (calculated, isolated molecules, 298.15 K, machine-learned potential, ±2 kJ/mol)

radical	anion	electron affinity (kJ/mol)
C=CCC(=N[O])P(C)C	C=CCC(=N[O-])P(C)C	178
[NH]C(=O)C(=C=O)CF	[NH-]C(=O)C(=C=O)CF	313